# Computed bond dissociation enthalpies (gas phase, 298.15 K, ±2 kJ/mol)

## CC(=O)C=Cc1ccc(Cl)cc1

| bond | radicals formed | bond dissociation enthalpy (kJ/mol) |
| --- | --- | --- |
| C-C | [CH3] + O=[C]C=Cc1ccc(Cl)cc1 | 352.5 |
| C-C | C[C]=O + [CH]=Cc1ccc(Cl)cc1 | 403.9 |
| C-C | [CH]=CC(C)=O + Clc1cc[c]cc1 | 491.5 |
| C-Cl | CC(=O)C=Cc1cc[c]cc1 + [Cl] | 406.0 |
| C-H | [CH2]C(=O)C=Cc1ccc(Cl)cc1 + [H] | 401.4 |
| C-H | CC(=O)[C]=Cc1ccc(Cl)cc1 + [H] | 460.6 |
| C-H | CC(=O)C=[C]c1ccc(Cl)cc1 + [H] | 431.1 |
| C-H | CC(=O)C=Cc1[c]cc(Cl)cc1 + [H] | 470.9 |
| C-H | CC(=O)C=Cc1c[c]c(Cl)cc1 + [H] | 479.9 |

## CC(=O)CC(=O)C=CCO

| bond | radicals formed | bond dissociation enthalpy (kJ/mol) |
| --- | --- | --- |
| C-C | [CH3] + O=[C]CC(=O)C=CCO | 359.6 |
| C-C | C[C]=O + [CH2]C(=O)C=CCO | 324.7 |
| C-C | [CH2]C(C)=O + O=[C]C=CCO | 325.2 |
| C-C | CC(=O)C[C]=O + [CH]=CCO | 409.8 |
| C-C | [CH]=CC(=O)CC(C)=O + [CH2]O | 411.4 |
| C-O | [CH2]C=CC(=O)CC(C)=O + [OH] | 320.7 |
| C-H | [CH2]C(=O)CC(=O)C=CCO + [H] | 407.5 |
| C-H | CC(=O)[CH]C(=O)C=CCO + [H] | 384.6 |
| C-H | CC(=O)CC(=O)[C]=CCO + [H] | 464.9 |
| C-H | CC(=O)CC(=O)C=[C]CO + [H] | 450.6 |
| C-H | CC(=O)CC(=O)C=C[CH]O + [H] | 283.9 |
| O-H | CC(=O)CC(=O)C=CC[O] + [H] | 442.2 |

## CC(=O)CC(=O)C=CCc1ccccc1

| bond | radicals formed | bond dissociation enthalpy (kJ/mol) |
| --- | --- | --- |
| C-C | [CH3] + O=[C]CC(=O)C=CCc1ccccc1 | 359.8 |
| C-C | C[C]=O + [CH2]C(=O)C=CCc1ccccc1 | 323.3 |
| C-C | [CH2]C(C)=O + O=[C]C=CCc1ccccc1 | 324.3 |
| C-C | CC(=O)C[C]=O + [CH]=CCc1ccccc1 | 413.4 |
| C-C | [CH]=CC(=O)CC(C)=O + [CH2]c1ccccc1 | 377.2 |
| C-C | [CH2]C=CC(=O)CC(C)=O + [c]1ccccc1 | 360.4 |
| C-H | [CH2]C(=O)CC(=O)C=CCc1ccccc1 + [H] | 413.4 |
| C-H | CC(=O)[CH]C(=O)C=CCc1ccccc1 + [H] | 388.5 |
| C-H | CC(=O)CC(=O)[C]=CCc1ccccc1 + [H] | 460.8 |
| C-H | CC(=O)CC(=O)C=[C]Cc1ccccc1 + [H] | 451.9 |
| C-H | CC(=O)CC(=O)C=C[CH]c1ccccc1 + [H] | 334.4 |
| C-H | CC(=O)CC(=O)C=CCc1[c]cccc1 + [H] | 471.6 |
| C-H | CC(=O)CC(=O)C=CCc1c[c]ccc1 + [H] | 471.5 |
| C-H | CC(=O)CC(=O)C=CCc1cc[c]cc1 + [H] | 472.7 |